Calculated deprotonation enthalpies of CCCC(=O)B(O)O (isolated molecules, 298.15 K, ±0.5 kcal/mol)

ion formed: atom; deprotonation enthalpy (kcal/mol)
CCCC(=O)B([O-])O: O; 349.0
CC[CH-]C(=O)B(O)O: C; 352.4